**Electron affinities of radicals (computed, isolated molecules, 298.15 K, from a machine-learned potential, ±0.03 eV)**

| radical | anion | electron affinity (eV) |
| --- | --- | --- |
| COC(=O)C1(C(=O)Nc2cccnc2)CCSC[N]1 | COC(=O)C1(C(=O)Nc2cccnc2)CCSC[N-]1 | 2.466 |
| COC(=O)C1(C(=O)[N]c2cccnc2)CCSCN1 | COC(=O)C1(C(=O)[N-]c2cccnc2)CCSCN1 | 3.454 |